Distorted molecules, calculated positions (Å) and forces (eV/Å, ±0.009). Atoms in the order of the SMILES, hydrogens last

C=CCSSCCO

Energy above the relaxed shape: 1.819 eV

18
positions, forces
C 2.358 1.554 0.095 -4.293 -0.424 -7.060
C 1.149 1.753 -0.501 -1.524 1.671 4.154
C -0.124 2.274 0.400 2.860 -2.268 1.166
S -1.487 1.046 0.514 0.039 0.905 -0.743
S -0.473 -0.431 1.361 0.029 -0.884 0.746
C 0.021 -1.557 -0.002 -2.065 0.122 2.725
C -1.126 -2.179 -0.680 -2.486 1.591 -0.927
O -1.974 -2.874 0.238 1.358 -2.867 -3.462
H 2.998 1.161 -0.611 2.231 -0.578 -0.775
H 2.544 1.671 1.026 1.153 0.634 5.993
H 0.905 1.745 -1.539 0.304 -0.486 -0.573
H 0.132 2.481 1.501 0.165 -0.391 -1.735
H -0.453 3.169 0.010 -1.145 1.812 -1.040
H 0.680 -1.013 -0.525 2.151 1.663 -2.527
H 0.546 -2.273 0.565 0.743 -1.161 0.550
H -1.802 -1.394 -1.243 1.497 -1.174 0.960
H -0.705 -2.824 -1.475 -0.743 -0.353 0.686
H -2.286 -2.474 0.997 -0.276 2.188 1.864

CS/C=C(\C)CO

Energy above the relaxed shape: 0.379 eV

17
positions, forces
C -0.789 -2.601 1.769 2.921 -1.373 -0.086
S 0.584 -1.422 1.421 -1.517 0.636 -0.844
C -0.339 -0.325 0.260 2.427 -1.514 1.723
C 0.185 0.731 -0.319 0.839 0.872 0.353
C 1.548 1.244 -0.029 1.655 0.228 0.947
C -0.621 1.514 -1.265 -1.029 0.172 -0.573
O -0.010 1.566 -2.552 -0.255 -0.180 0.056
H -1.060 -3.137 0.868 -0.084 0.019 -0.109
H -1.602 -2.139 2.215 -1.419 0.888 0.844
H -0.301 -3.335 2.474 -0.762 0.732 -0.663
H -1.266 -0.696 0.006 -1.989 -0.646 -0.403
H 1.566 2.289 0.366 -0.376 -0.701 -0.246
H 2.109 0.625 0.726 -0.704 0.501 -0.710
H 2.191 1.286 -0.918 -0.342 -0.126 0.042
H -1.653 1.063 -1.301 0.767 0.663 -0.141
H -0.660 2.560 -0.960 -0.281 -0.073 0.112
H 0.067 0.650 -2.818 0.146 -0.098 -0.302

CS(=O)(=O)O[C@H]1C[C@H](CO)CO1

Energy above the relaxed shape: 0.523 eV

24
positions, forces
C -1.012 -3.005 -1.054 -0.024 -0.017 -0.026
S 0.489 -3.016 -0.143 0.025 -0.033 0.060
O 0.196 -3.320 1.220 0.007 0.012 -0.052
O 1.461 -3.755 -0.865 -0.010 0.012 0.011
O 0.966 -1.503 -0.236 -0.009 0.008 -0.006
C 0.407 -0.545 0.702 0.025 -0.019 0.015
C 1.297 0.693 0.632 0.109 0.041 -0.086
C 0.462 1.712 -0.163 1.784 1.369 -2.492
C -0.044 2.818 0.740 0.169 0.146 -0.241
O -0.801 3.714 -0.058 -0.022 -0.001 0.031
C -0.689 0.863 -0.691 0.034 0.067 -0.221
O -0.864 -0.157 0.304 0.017 0.038 0.017
H -0.791 -2.701 -2.073 -0.002 0.000 0.008
H -1.701 -2.318 -0.574 -0.007 0.007 0.004
H -1.394 -4.023 -1.033 0.012 0.012 -0.001
H 0.335 -1.033 1.669 -0.004 0.012 -0.011
H 1.512 1.053 1.638 -0.013 0.010 -0.020
H 2.239 0.449 0.150 -0.012 -0.006 0.020
H 1.139 2.248 -1.143 -2.067 -1.583 2.942
H -0.659 2.384 1.535 -0.013 -0.064 -0.003
H 0.805 3.330 1.202 -0.015 -0.016 0.004
H -1.176 4.390 0.508 0.000 -0.001 0.009
H -0.441 0.403 -1.650 -0.014 0.005 0.031
H -1.625 1.407 -0.776 0.029 0.000 0.010

CC(C)C[C@H](F)CO

Energy above the relaxed shape: 5.346 eV

21
positions, forces
C 1.777 0.518 0.797 3.986 -2.791 6.804
C 1.290 -0.060 -0.396 -2.236 -5.402 -0.406
C 1.831 0.442 -1.584 7.308 3.305 0.415
C -0.175 0.135 -0.497 1.558 4.560 8.190
C -0.971 -0.506 0.547 -4.725 -0.032 2.010
F -0.959 -1.896 0.455 1.255 -0.514 0.368
C -2.570 -0.326 0.448 0.037 6.098 0.578
O -3.406 -0.826 1.487 2.655 -5.990 -1.717
H 1.319 -0.175 1.788 1.338 2.065 -2.670
H 3.002 0.255 0.906 -3.166 1.075 -0.241
H 1.592 1.546 1.108 -0.069 0.061 -0.741
H 1.460 -1.249 -0.433 -0.267 2.320 0.600
H 1.779 1.522 -1.482 -0.167 0.499 -0.616
H 3.080 0.305 -1.565 -3.170 0.073 -0.348
H 1.468 0.152 -2.473 -1.344 -1.281 -2.970
H -0.544 -0.125 -1.293 -3.468 -2.647 -8.790
H -0.394 1.257 -0.351 0.299 -1.354 -0.398
H -0.835 -0.110 1.564 0.888 -0.886 -0.091
H -2.858 0.990 0.548 1.138 -3.657 -0.428
H -2.876 -0.555 -0.550 -0.466 -0.647 -0.575
H -3.144 -2.020 1.344 -1.386 5.145 1.026

O[C@H]1CCC=C[C@@H]1c1cccs1

Energy above the relaxed shape: 1.968 eV

24
positions, forces
O 1.922 -1.164 0.505 -2.488 1.286 0.765
C 0.694 -0.310 0.927 7.589 0.932 1.528
C 1.228 0.642 1.998 2.133 -0.930 1.465
C 0.097 1.442 2.553 -2.448 -1.503 0.047
C -0.844 1.917 1.445 -0.231 1.913 4.252
C -0.745 1.559 0.221 3.042 -2.848 0.224
C 0.291 0.506 -0.135 -2.501 0.864 -7.086
C -0.358 -0.488 -1.254 -0.865 1.997 2.101
C 0.206 -0.856 -2.392 2.320 -1.782 -2.343
C -0.553 -1.860 -3.153 1.327 0.176 -2.042
C -1.765 -2.067 -2.616 0.709 1.370 1.583
S -1.969 -1.146 -1.174 0.147 0.155 0.687
H 1.529 -1.686 -0.196 0.242 -0.337 -0.274
H 0.010 -0.893 1.358 -2.910 -2.483 1.246
H 2.038 1.330 1.621 -0.856 -0.825 -0.061
H 1.724 0.047 2.851 -0.694 0.752 -1.311
H 0.437 2.227 3.166 0.422 1.265 0.529
H -0.515 0.801 3.272 0.617 0.614 -0.851
H -1.595 2.668 1.736 0.334 -0.399 -0.106
H -1.350 1.948 -0.465 -2.199 1.260 -2.978
H 1.123 1.007 -0.777 -0.918 -0.959 1.566
H 1.264 -0.578 -2.630 -1.167 -0.224 0.052
H -0.252 -2.355 -4.154 -0.267 1.028 1.950
H -2.578 -2.650 -2.853 -1.334 -1.323 -0.939

CC(=O)[C@H]1N[C@H]1Br

Energy above the relaxed shape: 1.175 eV

13
positions, forces
C -1.792 -0.604 -0.457 -0.374 0.298 -0.663
C -0.612 -0.403 0.447 -3.814 10.413 -13.301
O -0.384 -1.049 1.263 4.020 -11.577 14.566
C 0.269 0.771 0.142 0.321 0.807 -0.612
N 1.421 0.993 1.026 -0.076 -0.023 0.069
C 1.662 0.515 -0.306 -0.156 0.099 -0.047
Br 2.275 -1.267 -0.633 -0.003 -0.043 0.009
H -2.416 0.290 -0.469 -0.036 -0.017 -0.040
H -2.371 -1.459 -0.125 0.005 -0.023 0.028
H -1.438 -0.769 -1.476 -0.051 0.005 -0.008
H -0.227 1.660 -0.225 0.067 0.071 -0.012
H 1.433 0.212 1.683 0.048 -0.003 0.010
H 2.148 1.199 -0.982 0.050 -0.006 0.001